Electron affinities of radicals, calculated (isolated molecules, 298.15 K, ±1.9 kJ/mol)

radical: anion; electron affinity (kJ/mol)
[O]NC(=O)CC1CO1: O=C(CC1CO1)N[O-]; 182.2
O=C([CH]C1CO1)NO: O=C([CH-]C1CO1)NO; 215.5
O=C(CC1CO1)[N]O: O=C(CC1CO1)[N-]O; 255.9
[C]#CCCN(C)N=O: [C-]#CCCN(C)N=O; 328.1